Calculated isomers of C13H23ClN4O3S (gas phase, 298.15 K, machine-learned potential, ±0.9 kcal/mol)

| isomer | relative enthalpy (kcal/mol) |
| --- | --- |
| C=CC(=C)[C@H]1C[C@](Cl)(S(C)(=O)=O)CN([C@H](N)NC(C)=O)[C@@H]1N | 0.0 |
| CC(C)N(CC1CCCCC1)[C@H](Cl)NS(=O)(=O)c1ncon1 | 25.3 |